Deprotonation enthalpies, calculated (gas phase, 298.15 K, from a machine-learned potential, ±1.9 kJ/mol):

CC(S)CCC(N)=O:

ion formed: atom | deprotonation enthalpy (kJ/mol)
- CC([S-])CCC(N)=O: S | 1422.2
- CC(S)CCC([NH-])=O: N | 1485.3
- CC(S)C[CH-]C(N)=O: C | 1531.9

CC(S)CCC1CC1:

- CC([S-])CCC1CC1: S | 1466.5

CC(S)CCCO:

- CC([S-])CCCO: S | 1431.8
- CC(S)CCC[O-]: O | 1553.0

CC(S)CCCc1ccccc1:

- CC([S-])CCCc1ccccc1: S | 1457.6

CC(S)CCCl:

- CC([S-])CCCl: S | 1447.4

CC(S)CCS:

- CC([S-])CCS: S | 1445.2
- CC(S)CC[S-]: S | 1450.6

CC(S)CCS(C)(=O)=O:

- CC([S-])CCS(C)(=O)=O: S | 1415.6
- CC(S)C[CH-]S(C)(=O)=O: C | 1506.8
- [CH2-]S(=O)(=O)CCC(C)S: C | 1519.7